Computed bond dissociation enthalpy by substituent (isolated molecules, 298.15 K, from a machine-learned potential, ±0.5 kcal/mol)

substituent: molecule | product | bond dissociation enthalpy (kcal/mol)
- methoxy: COC(S)NC(=O)c1ccccc1 | COC(S)NC(=O)c1cc[c]cc1 + [H] | 113.0
- vinyl: C=CC(S)NC(=O)c1ccccc1 | C=CC(S)NC(=O)c1cc[c]cc1 + [H] | 112.9
- cyano: N#CC(S)NC(=O)c1ccccc1 | N#CC(S)NC(=O)c1cc[c]cc1 + [H] | 113.1
- acetyl: CC(=O)C(S)NC(=O)c1ccccc1 | CC(=O)C(S)NC(=O)c1cc[c]cc1 + [H] | 111.2
- ethyl: CCC(S)NC(=O)c1ccccc1 | CCC(S)NC(=O)c1cc[c]cc1 + [H] | 113.0
- mercapto: O=C(NC(S)S)c1ccccc1 | O=C(NC(S)S)c1cc[c]cc1 + [H] | 113.0
- methoxycarbonyl: COC(=O)C(S)NC(=O)c1ccccc1 | COC(=O)C(S)NC(=O)c1cc[c]cc1 + [H] | 112.9
- acetoxy: CC(=O)OC(S)NC(=O)c1ccccc1 | CC(=O)OC(S)NC(=O)c1cc[c]cc1 + [H] | 112.9
- amino: NC(S)NC(=O)c1ccccc1 | NC(S)NC(=O)c1cc[c]cc1 + [H] | 113.0
- nitro: O=C(NC(S)[N+](=O)[O-])c1ccccc1 | O=C(NC(S)[N+](=O)[O-])c1cc[c]cc1 + [H] | 113.1
- chloro: O=C(NC(S)Cl)c1ccccc1 | O=C(NC(S)Cl)c1cc[c]cc1 + [H] | 113.0
- carbamoyl: NC(=O)C(S)NC(=O)c1ccccc1 | NC(=O)C(S)NC(=O)c1cc[c]cc1 + [H] | 112.9
- bromo: O=C(NC(S)Br)c1ccccc1 | O=C(NC(S)Br)c1cc[c]cc1 + [H] | 113.0
- cyclopropyl: O=C(NC(S)C1CC1)c1ccccc1 | O=C(NC(S)C1CC1)c1cc[c]cc1 + [H] | 112.9
- acetamido: CC(=O)NC(S)NC(=O)c1ccccc1 | CC(=O)NC(S)NC(=O)c1cc[c]cc1 + [H] | 112.9
- formyl: O=CC(S)NC(=O)c1ccccc1 | O=CC(S)NC(=O)c1cc[c]cc1 + [H] | 113.1
- hydroxymethyl: O=C(NC(S)CO)c1ccccc1 | O=C(NC(S)CO)c1cc[c]cc1 + [H] | 113.0
- phenyl: O=C(NC(S)c1ccccc1)c1ccccc1 | O=C(NC(S)c1ccccc1)c1cc[c]cc1 + [H] | 112.8
- fluoro: O=C(NC(F)S)c1ccccc1 | O=C(NC(F)S)c1cc[c]cc1 + [H] | 113.0
- isopropyl: CC(C)C(S)NC(=O)c1ccccc1 | CC(C)C(S)NC(=O)c1cc[c]cc1 + [H] | 112.9

- H: O=C(O)Cc1ccccc1 | O=C(O)Cc1c[c]ccc1 + [H] | 112.7
- hydroxy: O=C(O)Cc1ccc(O)cc1 | O=C(O)Cc1c[c]c(O)cc1 + [H] | 113.3
- nitro: O=C(O)Cc1ccc([N+](=O)[O-])cc1 | O=C(O)Cc1c[c]c([N+](=O)[O-])cc1 + [H] | 115.6
- cyclopropyl: O=C(O)Cc1ccc(C2CC2)cc1 | O=C(O)Cc1c[c]c(C2CC2)cc1 + [H] | 112.4
- fluoro: O=C(O)Cc1ccc(F)cc1 | O=C(O)Cc1c[c]c(F)cc1 + [H] | 115.3
- trimethylsilyl: C[Si](C)(C)c1ccc(CC(=O)O)cc1 | C[Si](C)(C)c1[c]cc(CC(=O)O)cc1 + [H] | 110.8
- acetoxy: CC(=O)Oc1ccc(CC(=O)O)cc1 | CC(=O)Oc1[c]cc(CC(=O)O)cc1 + [H] | 113.8
- methyl: Cc1ccc(CC(=O)O)cc1 | Cc1[c]cc(CC(=O)O)cc1 + [H] | 112.6